Calculated enthalpies of isomers (isolated molecules, 298.15 K)

C12H22N4O2 (±0.012 eV):

isomer: ΔH relative to the lowest isomer listed (eV)
CC(=O)N[C@H]1CN[C@@H](N[C@H]2CNCC[C@H]2C=O)C1: 0.204
CC(=O)N[C@H]1CN[C@H](N[C@H]2CNCC[C@H]2C=O)C1: 0.168
CC(=O)N[C@H]1CN[C@H](N[C@@H]2CNCC[C@H]2C=O)C1: 0.078
CC(=O)N[C@H]1CN[C@H](N[C@@H]2CNCC[C@@H]2C=O)C1: 0.000

C11H9F3O2 (±0.011 eV):

FC(F)(F)O/C=C/c1cccc([C@H]2CO2)c1: 0.012
FC(F)(F)O/C=C\c1cccc([C@H]2CO2)c1: 0.000

C4H8N2 (±0.013 eV):

NC#CCCN: 1.398
C=CC(=N)CN: 0.442
C=CCC(=N)N: 0.000

C15H21N5O2S (±0.04 eV):

O/N=C/N[C@H]1C[C@H](NO)NCC[C@@H]1Cc1ccc2ncsc2c1: 3.856
CN(C)c1nc2ocnc2cc1[C@H](O)[C@H]1N[C@H]2NCCC[C@H]2S1: 1.461
CC[C@H]1CC[C@H](NC(=O)Nc2cscn2)[C@@H]1[C@H](O)c1ccn[nH]1: 0.523
O=C(O)c1cc[nH]c1C[C@H](S)[C@H]1CCC[C@@H]1NCc1ncn[nH]1: 0.365
O=C(Nc1cnc2c(n1)SCC2)N[C@]12CCCN[C@@H]1CCCO2: 0.000

C15H19N (±0.011 eV):

N#CC[C@@H]1CC[C@H](Cc2ccccc2)CC1: 0.070
N#CC[C@@H]1CC[C@@H](Cc2ccccc2)CC1: 0.000

C14H18O3 (±0.03 eV):

COc1ccc(COC(=O)CC2CCC2)cc1: 1.090
COc1ccc([C@H](CC=O)CCC(C)=O)cc1: 0.770
CC(=O)OCC[C@H](CC=O)Cc1ccccc1: 0.000